Bonds broken and formed (calculated, isolated molecules, 298.15 K, bond dissociation enthalpies in kcal/mol, machine-learned potential, ±0.5 kcal/mol)

BrC1CC1C1CO1 + ClCl (chlorine) -> Cl (hydrogen chloride) + ClC1OC1C1CC1Br; broken H-C in BrC1CC1C1CO1 104.5, Cl-Cl in ClCl (chlorine) 57.8; formed H-Cl in Cl (hydrogen chloride) 103.0, C-Cl in ClC1OC1C1CC1Br 89.6; ΔH 162.3 - 192.6 = -30.3 kcal/mol

O=[N+]([O-])c1ccc2ccc(F)cc2n1 + CCl (chloromethane) -> C (methane) + O=[N+]([O-])c1ccc2cc(Cl)c(F)cc2n1; broken H-C in O=[N+]([O-])c1ccc2ccc(F)cc2n1 115.7, C-Cl in CCl (chloromethane) 83.6; formed H-C in C (methane) 104.7, C-Cl in O=[N+]([O-])c1ccc2cc(Cl)c(F)cc2n1 96.4; ΔH 199.3 - 201.1 = -1.8 kcal/mol

COCC(C)C(N)=O + Cl (hydrogen chloride) -> CCl (chloromethane) + CC(CO)C(N)=O; broken C-O in COCC(C)C(N)=O 84.1, Cl-H in Cl (hydrogen chloride) 103.0; formed C-Cl in CCl (chloromethane) 83.6, O-H in CC(CO)C(N)=O 106.0; ΔH 187.1 - 189.6 = -2.5 kcal/mol